**Proton affinities of O=C(NCCl)OCS (calculated, gas phase, 298.15 K, ±0.5 kcal/mol)**

ion formed	atom	proton affinity (kcal/mol)
[OH+]=C(NCCl)OCS	O	199.0
O=C(NCCl)OC[SH2+]	S	186.3
O=C(NCCl)[OH+]CS	O	177.2